# Calculated proton affinities of CN=C(CC(F)F)S(C)(=O)=O (gas phase, 298.15 K, machine-learned potential, ±0.02 eV)

ion formed	atom	proton affinity (eV)
C[NH+]=C(CC(F)F)S(C)(=O)=O	N	9.150
CN=C(CC(F)F)S(C)(=O)=[OH+]	O	8.579